Reaction enthalpies from bond strengths (calculated, isolated molecules, 298.15 K, bond dissociation enthalpies in kcal/mol, from a machine-learned potential, ±0.5 kcal/mol)

C=NCc1ccncc1 + ClCl → Cl + C=NC(Cl)c1ccncc1
Broken: H-C in C=NCc1ccncc1 77.9, Cl-Cl in ClCl 57.8
Formed: H-Cl in Cl 103.0, C-Cl in C=NC(Cl)c1ccncc1 61.4
ΔH = 135.7 - 164.4 = -28.7 kcal/mol